Deprotonation enthalpies, calculated (gas phase, 298.15 K, from a machine-learned potential, ±0.02 eV)

COC(=O)c1nccc(C(C)=O)n1:

ion formed: atom | deprotonation enthalpy (eV)
[CH2-]C(=O)c1ccnc(C(=O)OC)n1: C | 15.251

CC(=O)Nc1cccc(Br)n1:

CC(=O)[N-]c1cccc(Br)n1: N | 14.913
[CH2-]C(=O)Nc1cccc(Br)n1: C | 15.586

CC(=C=O)CCO:

CC(=C=O)CC[O-]: O | 16.051

O=C1CCC(=O)O1:

O=C1[CH-]CC(=O)O1: C | 15.182

C=Cc1ccc2c(C=C)c[nH]c2c1:

C=Cc1ccc2c(C=C)c[n-]c2c1: N | 14.764

CC(=O)NC1(C)Cc2c(cccc2C(N)=O)S1:

CC(=O)[N-]C1(C)Cc2c(cccc2C(N)=O)S1: N | 14.757
CC(=O)NC1(C)Cc2c(cccc2C([NH-])=O)S1: N | 14.992
[CH2-]C(=O)NC1(C)Cc2c(cccc2C(N)=O)S1: C | 15.460

COC(=O)CC=CS(C)(=O)=O:

COC(=O)[CH-]C=CS(C)(=O)=O: C | 14.456
[CH2-]S(=O)(=O)C=CCC(=O)OC: C | 15.734